Geometry and vibrations of C=CC/C=C/[C@H](CC(C)=O)OC=C, C11H16O2, calculated (gas phase, Å, at the energy minimum)

29
C11H16O2
C 1.13 -0.68 -4.23
H 2.70 0.62 2.00
H -0.11 -0.08 4.95
H 0.70 -1.35 -0.06
C 0.14 -0.01 3.90
C 0.37 -0.90 -2.95
C -2.72 0.21 1.15
H -2.27 -0.77 1.07
H 0.55 -0.06 -4.91
H 0.68 1.08 -2.18
O 0.15 -2.00 -2.51
H 0.38 1.38 1.26
H -1.49 -0.68 -0.97
C -0.13 0.35 -2.26
C 1.85 -0.06 2.05
H 2.23 -1.04 1.74
H -3.53 0.34 1.84
O -1.35 1.32 -0.51
H -0.67 0.18 3.20
H 2.06 -0.15 -4.01
C 1.39 -0.14 3.48
C -2.32 1.26 0.44
C 0.79 0.39 1.10
H -0.89 0.80 -2.90
H 2.17 -0.34 4.21
H 1.36 -1.64 -4.69
H -2.77 2.24 0.56
C -0.73 0.09 -0.88
C 0.32 -0.35 0.10

Frequencies (harmonic, cm-1): 32, 39, 59, 76, 93, 105, 114, 139, 149, 183, 231, 255, 284, 310, 344, 381, 468, 475, 556, 586, 593, 616, 680, 712, 808, 828, 838, 846, 918, 924, 940, 951, 972, 982, 990, 1012, 1025, 1033, 1064, 1102, 1130, 1147, 1195, 1213, 1219, 1242, 1310, 1320, 1328, 1332, 1358, 1372, 1385, 1391, 1408, 1447, 1455, 1458, 1475, 1477, 1486, 1679, 1691, 1728, 1772, 3015, 3037, 3040, 3046, 3053, 3086, 3115, 3142, 3152, 3158, 3165, 3166, 3177, 3203, 3237, 3272
Zero-point energy: 644.7 kJ/mol
Entropy at 298.15 K (vibrations below 60 cm^-1 counted as 60): 518.2 J/(mol K)
Rotational constants (GHz): 1.100, 0.439, 0.352